Relaxed molecules, computed positions (Å). Atoms in no particular order

Positions:
C1 0.256 -1.432 -0.177
F2 -1.845 -1.266 -1.241
F3 -0.494 -2.806 -1.910
C4 0.239 1.034 0.820
C5 -0.558 -1.553 -1.446
H6 -0.420 3.028 0.758
H7 -0.147 -2.150 0.536
H8 -0.144 2.383 2.389
C9 0.239 -0.083 0.372
F10 1.490 2.933 1.364
F11 -0.111 -0.744 -2.406
H12 1.275 -1.730 -0.419
C13 0.219 2.387 1.362

SMILES: FCC#CCC(F)(F)F

---

Positions:
O1 0.240 1.652 1.623
H2 1.338 -1.527 -2.065
H3 -0.677 -2.101 -0.637
O4 1.552 0.345 -1.185
C5 0.105 -1.416 -0.304
C6 0.756 -0.779 -1.523
H7 0.839 -2.007 0.245
C8 0.614 0.344 1.424
C9 -1.329 0.738 0.112
H10 -1.034 -0.928 1.440
H11 0.002 -0.400 -2.209
O12 -1.435 3.009 0.998
C13 -0.474 -0.393 0.668
H14 2.278 0.056 -0.626
O15 1.640 -0.086 1.850
C16 -0.919 1.943 0.922
H17 -1.094 0.963 -0.927
H18 -2.401 0.585 0.196

SMILES: O=C1C[C@@H](CCO)C(=O)O1